Bond dissociation enthalpies (calculated, isolated molecules, 298.15 K, some bonds left out, ±2 kJ/mol):

C#Cc1nc(C(=O)O)c[nH]1

bond	radicals formed	bond dissociation enthalpy (kJ/mol)
C-C	[C]#C + O=C(O)c1c[nH][c]n1	601
C-C	C#Cc1n[c]c[nH]1 + O=[C]O	471
C-O	C#Cc1nc([C]=O)c[nH]1 + hydroxyl radical, [OH]	465
C-H	[C]#Cc1nc(C(=O)O)c[nH]1 + hydrogen atom, [H]	545
O-H	C#Cc1nc(C([O])=O)c[nH]1 + hydrogen atom, [H]	467
C-H	C#Cc1nc(C(=O)O)[c][nH]1 + hydrogen atom, [H]	513
N-H	C#CC1=NC(C(=O)O)=C[N]1 + hydrogen atom, [H]	405

C#Cc1nc(C(C)(C)C)c[nH]1

bond	radicals formed	bond dissociation enthalpy (kJ/mol)
C-C	[C]#C + CC(C)(C)c1c[nH][c]n1	598
C-C	C#Cc1n[c]c[nH]1 + tert-butyl radical, C[C](C)C	448
C-C	C#Cc1nc([C](C)C)c[nH]1 + methyl radical, [CH3]	325
C-H	[C]#Cc1nc(C(C)(C)C)c[nH]1 + hydrogen atom, [H]	528
C-H	C#Cc1nc(C([CH2])(C)C)c[nH]1 + hydrogen atom, [H]	430
C-H	C#Cc1nc(C(C)(C)C)[c][nH]1 + hydrogen atom, [H]	502
N-H	C#CC1=NC(C(C)(C)C)=C[N]1 + hydrogen atom, [H]	383

C#Cc1nc(C(C)=O)c[nH]1

bond	radicals formed	bond dissociation enthalpy (kJ/mol)
C-C	[C]#C + CC(=O)c1c[nH][c]n1	598
C-C	C#Cc1n[c]c[nH]1 + acetyl radical, C[C]=O	441
C-C	C#Cc1nc([C]=O)c[nH]1 + methyl radical, [CH3]	370
C-H	[C]#Cc1nc(C(C)=O)c[nH]1 + hydrogen atom, [H]	539
C-H	C#Cc1nc(C([CH2])=O)c[nH]1 + hydrogen atom, [H]	401
C-H	C#Cc1nc(C(C)=O)[c][nH]1 + hydrogen atom, [H]	509
N-H	C#CC1=NC(C(C)=O)=C[N]1 + hydrogen atom, [H]	398

C#Cc1nc(C(C)C)c[nH]1

bond	radicals formed	bond dissociation enthalpy (kJ/mol)
C-C	[C]#C + CC(C)c1c[nH][c]n1	597
C-C	C#Cc1n[c]c[nH]1 + isopropyl radical, C[CH]C	451
C-C	C#Cc1nc([CH]C)c[nH]1 + methyl radical, [CH3]	328
C-H	[C]#Cc1nc(C(C)C)c[nH]1 + hydrogen atom, [H]	528
C-H	C#Cc1nc([C](C)C)c[nH]1 + hydrogen atom, [H]	364
C-H	C#Cc1nc(C([CH2])C)c[nH]1 + hydrogen atom, [H]	429
C-H	C#Cc1nc(C(C)C)[c][nH]1 + hydrogen atom, [H]	503
N-H	C#CC1=NC(C(C)C)=C[N]1 + hydrogen atom, [H]	383

C#Cc1nc(C(F)(F)F)c[nH]1

bond	radicals formed	bond dissociation enthalpy (kJ/mol)
C-C	[C]#C + FC(F)(F)c1c[nH][c]n1	600
C-C	C#Cc1n[c]c[nH]1 + F[C](F)F	481
C-F	C#Cc1nc([C](F)F)c[nH]1 + fluorine atom, [F]	509
C-H	[C]#Cc1nc(C(F)(F)F)c[nH]1 + hydrogen atom, [H]	546
C-H	C#Cc1nc(C(F)(F)F)[c][nH]1 + hydrogen atom, [H]	510
N-H	C#CC1=NC(C(F)(F)F)=C[N]1 + hydrogen atom, [H]	406

C#Cc1nc(C(N)=O)c[nH]1

bond	radicals formed	bond dissociation enthalpy (kJ/mol)
C-C	[C]#C + NC(=O)c1c[nH][c]n1	599
C-C	C#Cc1n[c]c[nH]1 + N[C]=O	462
C-N	C#Cc1nc([C]=O)c[nH]1 + amino radical, [NH2]	435
C-H	[C]#Cc1nc(C(N)=O)c[nH]1 + hydrogen atom, [H]	538
N-H	C#Cc1nc(C([NH])=O)c[nH]1 + hydrogen atom, [H]	485
C-H	C#Cc1nc(C(N)=O)[c][nH]1 + hydrogen atom, [H]	511
N-H	C#CC1=NC(C(N)=O)=C[N]1 + hydrogen atom, [H]	398

C#Cc1nc(C)c[nH]1

bond	radicals formed	bond dissociation enthalpy (kJ/mol)
C-C	[C]#C + Cc1c[nH][c]n1	598
C-C	C#Cc1n[c]c[nH]1 + methyl radical, [CH3]	459
C-H	[C]#Cc1nc(C)c[nH]1 + hydrogen atom, [H]	528
C-H	C#Cc1nc([CH2])c[nH]1 + hydrogen atom, [H]	382
C-H	C#Cc1nc(C)[c][nH]1 + hydrogen atom, [H]	503

C#Cc1nc(C=C)c[nH]1

bond	radicals formed	bond dissociation enthalpy (kJ/mol)
C-C	[C]#C + C=Cc1c[nH][c]n1	597
C-C	C#Cc1n[c]c[nH]1 + vinyl radical, [CH]=C	514
C-H	[C]#Cc1nc(C=C)c[nH]1 + hydrogen atom, [H]	530
C-H	C#Cc1nc([C]=C)c[nH]1 + hydrogen atom, [H]	450
C-H	[CH]=Cc1c[nH]c(C#C)n1 + hydrogen atom, [H]	469
C-H	C#Cc1nc(C=C)[c][nH]1 + hydrogen atom, [H]	503
N-H	C#CC1=NC(C=C)=C[N]1 + hydrogen atom, [H]	374